Calculated geometry and vibrations (gas phase, Å, at the energy minimum)

CS(=O)(=O)CCCCCC#N, C7H13NO2S:

Frequencies (harmonic, cm-1): 16, 33, 66, 78, 124, 176, 195, 204, 221, 250, 308, 364, 370, 377, 420, 493, 544, 576, 681, 750, 776, 814, 848, 891, 912, 967, 980, 995, 1054, 1071, 1092, 1114, 1163, 1174, 1205, 1261, 1285, 1324, 1337, 1353, 1359, 1367, 1372, 1388, 1428, 1455, 1464, 1465, 1482, 1494, 1496, 1515, 2296, 3033, 3040, 3045, 3057, 3062, 3063, 3078, 3087, 3106, 3114, 3122, 3168, 3176
Zero-point energy: 125.2 kcal/mol
Entropy at 298.15 K (vibrations below 60 cm^-1 counted as 60): 472.7 J/(mol K)
Rotational constants (GHz): 2.172, 0.379, 0.366

24
CS(=O)(=O)CCCCCC#N C7H13NO2S
C 0.2439 1.9482 -1.3789
H -0.1891 1.5641 -2.3040
C -0.7996 -3.4611 1.7410
H -1.6981 1.1270 0.3619
H -1.5658 -0.0830 -0.9012
H 2.2919 1.7333 -2.0478
H -0.4792 -0.5061 1.9300
C -1.0787 0.3061 -0.0052
C 1.6232 2.5238 -1.7062
N 2.6777 3.6682 0.4011
S -0.4418 -2.3187 0.4425
H -1.8750 -3.5316 1.8751
H 1.5564 3.2646 -2.5017
C 0.3085 0.8383 -0.3415
H -0.3957 -4.4151 1.4103
O 0.9856 -2.2199 0.3279
H -2.1031 -0.9965 1.3912
O -1.2222 -2.6876 -0.7043
C 2.2312 3.1652 -0.5393
H 0.7802 1.2168 0.5692
C -1.0853 -0.7801 1.0663
H -0.4058 2.7530 -1.0293
H 0.9415 0.0293 -0.7075
H -0.3007 -3.1380 2.6505

CS(=O)(=O)CCCCCC1CC1, C9H18O2S:

Frequencies (harmonic, cm-1): 21, 36, 44, 90, 96, 121, 151, 165, 206, 234, 278, 291, 317, 353, 392, 430, 466, 487, 534, 709, 726, 757, 782, 805, 828, 837, 858, 915, 932, 955, 970, 976, 1003, 1045, 1060, 1068, 1076, 1099, 1100, 1125, 1140, 1177, 1203, 1212, 1226, 1237, 1272, 1279, 1312, 1330, 1338, 1352, 1364, 1374, 1396, 1409, 1433, 1453, 1464, 1467, 1473, 1488, 1492, 1504, 1510, 1520, 3010, 3016, 3026, 3034, 3046, 3056, 3061, 3063, 3080, 3096, 3123, 3139, 3145, 3151, 3168, 3177, 3226, 3239
Zero-point energy: 165.3 kcal/mol
Entropy at 298.15 K (vibrations below 60 cm^-1 counted as 60): 500.3 J/(mol K)
Rotational constants (GHz): 2.013, 0.246, 0.235

30
CS(=O)(=O)CCCCCC1CC1 C9H18O2S
H 0.7599 0.4877 0.0699
O -1.2538 0.0518 -4.4685
H 3.1970 1.8211 4.0597
S -1.9131 -0.5975 -3.3729
H -1.7346 -2.2281 -1.0097
C 0.2544 -0.0623 0.8673
C -3.2478 0.4413 -2.8594
H 2.9258 2.8001 1.7554
H -3.9264 0.4796 -3.7083
O -2.4270 -1.9279 -3.5304
H -0.5048 0.4531 -1.8457
H 0.9876 1.7550 2.9211
H -2.1753 -0.6619 -0.3458
C 2.9125 1.7257 1.8537
C -0.7939 -0.5864 -1.9959
H 2.0702 -0.8503 1.7093
H -3.7461 0.0013 -2.0008
H -0.7055 -1.9532 1.1776
H -0.5861 0.5606 1.1904
H 3.6309 0.2166 3.3183
C -1.3414 -1.2480 -0.7405
C 1.7457 1.0798 2.5442
C -0.2776 -1.3902 0.3450
H 3.3579 1.1879 1.0289
H 0.5519 -1.9903 -0.0399
C 3.0772 1.1400 3.2314
C 1.2242 -0.2340 2.0293
H -2.8661 1.4344 -2.6391
H 0.7305 -0.7806 2.8378
H 0.0739 -1.1255 -2.3824